## Reaction enthalpies from bond strengths (calculated, isolated molecules, 298.15 K, bond dissociation enthalpies in kJ/mol, machine-learned potential, ±2 kJ/mol)

CC(O)[Si](C)(C)C + C -> CC + C[Si](C)(C)CO; broken C-C in CC(O)[Si](C)(C)C 338, C-H in C 438; formed C-C in CC 377, C-H in C[Si](C)(C)CO 377; ΔH 776 - 754 = 22 kJ/mol

NCC(=O)CO + S -> O=C(CO)CS + N; broken C-N in NCC(=O)CO 335, S-H in S 380; formed C-S in O=C(CO)CS 281, N-H in N 449; ΔH 715 - 730 = -15 kJ/mol

FCNc1ccccc1 + [H][H] -> CF + Nc1ccccc1; broken C-N in FCNc1ccccc1 337, H-H in [H][H] 435; formed C-H in CF 423, N-H in Nc1ccccc1 380; ΔH 772 - 803 = -31 kJ/mol

C=C(C)COOC(C)=O + N -> CC(=O)ON + C=C(C)CO; broken O-O in C=C(C)COOC(C)=O 156, N-H in N 449; formed O-N in CC(=O)ON 238, O-H in C=C(C)CO 440; ΔH 605 - 678 = -73 kJ/mol